# Acidities (computed, gas phase, 298.15 K, ±0.5 kcal/mol)

## N#CC=CCCN

| ion formed | atom | deprotonation enthalpy (kcal/mol) |
| --- | --- | --- |
| N#CC=CCC[NH-] | N | 383.4 |

## O=CCNC(=O)c1cccc(C(F)(F)F)c1

| ion formed | atom | deprotonation enthalpy (kcal/mol) |
| --- | --- | --- |
| O=CC[N-]C(=O)c1cccc(C(F)(F)F)c1 | N | 338.9 |
| O=C[CH-]NC(=O)c1cccc(C(F)(F)F)c1 | C | 342.3 |